## Proton affinities (calculated, gas phase, 298.15 K, from a machine-learned potential, ±2 kJ/mol)

### CC(C)(C)c1ncsn1

ion formed: atom, proton affinity (kJ/mol)
- CC(C)(C)c1nsc[nH+]1: N, 890.5
- CC(C)(C)c1ncs[nH+]1: N, 877.1

### CC(C)(C)c1nnco1

- CC(C)(C)c1[nH+]nco1: N, 896.8
- CC(C)(C)c1n[nH+]co1: N, 882.0

### CC(C)(C)c1nnno1

- CC(C)(C)c1[nH+]nno1: N, 833.9
- CC(C)(C)c1n[nH+]no1: N, 791.7
- CC(C)(C)c1nn[nH+]o1: N, 747.8

### CC(C)(C)n1ccnn1

- CC(C)(C)n1cc[nH+]n1: N, 939.7
- CC(C)(C)n1ccn[nH+]1: N, 893.2

### CC(C)(C)n1cncn1

- CC(C)(C)n1c[nH+]cn1: N, 934.0
- CC(C)(C)n1cnc[nH+]1: N, 889.3

### CC(C)(C)n1cnnn1

- CC(C)(C)n1c[nH+]nn1: N, 896.9
- CC(C)(C)n1cn[nH+]n1: N, 892.6
- CC(C)(C)n1cnn[nH+]1: N, 832.3

### CC(C)(C)n1nccn1

- CC(C)(C)n1ncc[nH+]1: N, 882.1

### CC(C)(C)n1ncnn1

- CC(C)(C)n1nc[nH+]n1: N, 887.9
- CC(C)(C)n1ncn[nH+]1: N, 836.0
- CC(C)(C)n1nnc[nH+]1: N, 828.1